Electron affinities of radicals (calculated, gas phase, 298.15 K, ±0.02 eV)

radical: anion; electron affinity (eV)
CC(=O)C=CC[NH]: CC(=O)C=CC[NH-]; 1.518
[CH2]C(=O)C=CCN: [CH2-]C(=O)C=CCN; 2.123
[CH2]C(=O)CC=CC(C)=O: [CH2-]C(=O)CC=CC(C)=O; 2.327
CC(=O)C=CCC[O]: CC(=O)C=CCC[O-]; 2.357
[CH2]C(=O)C=CCC(C)=O: [CH2-]C(=O)C=CCC(C)=O; 2.381
[CH2]C(=O)C=Cc1ccc(C(F)(F)F)cc1: [CH2-]C(=O)C=Cc1ccc(C(F)(F)F)cc1; 2.412
[CH2]C(=O)C=CCCO: [CH2-]C(=O)C=CCCO; 2.465
CC(=O)[CH]C=CC(C)=O: CC(=O)C=C[CH-]C(C)=O; 2.597
[CH2]C(=O)C=CS(C)(=O)=O: [CH2-]C(=O)C=CS(C)(=O)=O; 2.768
[CH2]S(=O)(=O)C=CC(C)=O: [CH2-]S(=O)(=O)C=CC(C)=O; 2.800
CC(=O)C=C[O]: CC(=O)C=C[O-]; 2.876